Computed conformers of CC(=O)OCNC(=O)NCC(F)(F)F (isolated molecules, atoms numbered as in the SMILES, hydrogens last, machine-learned potential, ±0.004 eV)

| conformer | shape | relative energy (eV) |
| --- | --- | --- |
| 1 | C1-C2-O4-C5 179°; C2-O4-C5-N6 67°; O4-C5-N6-C7 82°; C5-N6-C7-O8 12°; N6-C7-N9-C10 -169° | 0.000 |
| 2 | C1-C2-O4-C5 -179°; C2-O4-C5-N6 -67°; O4-C5-N6-C7 -82°; C5-N6-C7-O8 -13°; N6-C7-N9-C10 -176° | 0.003 |
| 3 | C1-C2-O4-C5 180°; C2-O4-C5-N6 -67°; O4-C5-N6-C7 -82°; C5-N6-C7-O8 -12°; N6-C7-N9-C10 -174° | 0.005 |
| 4 | C1-C2-O4-C5 179°; C2-O4-C5-N6 66°; O4-C5-N6-C7 83°; C5-N6-C7-O8 10°; N6-C7-N9-C10 -20° | 0.130 |
| 5 | C1-C2-O4-C5 -177°; C2-O4-C5-N6 177°; O4-C5-N6-C7 -79°; C5-N6-C7-O8 -12°; N6-C7-N9-C10 170° | 0.133 |